Tautomers (computed, isolated molecules, 298.15 K, ±0.5 kcal/mol):

{"tautomer_a": "CN(CCN)C(=O)C=CO", "tautomer_b": "CN(CCN)C(=O)CC=O", "delta_h_a_to_b_kcal_per_mol": 2.9, "delta_g_a_to_b_kcal_per_mol": 2.9}
{"tautomer_a": "CN(CCN)C(O)=CC=O", "tautomer_b": "CN(CCN)C(=O)CC=O", "delta_h_a_to_b_kcal_per_mol": -1.6, "delta_g_a_to_b_kcal_per_mol": -1.7}